Computed geometry (gas phase, Å, at the energy minimum)

28
C10H7F3N6O2
C -0.7577 0.0302 0.0159
N 1.6243 2.7406 3.3703
C -2.1372 -2.0406 -0.1985
O 2.8566 -1.9574 -1.3959
C 0.8833 0.9240 1.5090
N 1.9050 -0.9824 -1.1255
C -1.3123 1.8809 1.2800
C -1.1649 -1.1105 -2.2266
N -0.3503 -0.3921 -3.0612
H -2.0496 2.6311 1.5425
N -1.6609 0.9851 0.3912
H 1.0419 0.4587 -2.1823
H 1.9708 -1.7178 0.7960
H 3.0373 -1.8342 -2.3310
H -1.6804 -1.9041 -2.7500
C -0.0387 1.8920 1.8910
H -0.7300 -0.1992 -3.9742
N 2.4744 1.7469 2.9564
C -1.3081 -1.0090 -0.8968
C 0.4201 2.8046 2.8590
H -0.2113 3.6063 3.2228
F -3.1854 -1.5165 0.4463
F -2.6136 -2.9763 -1.0264
F -1.4083 -2.6823 0.7375
C 1.5343 -1.0157 0.0934
N 2.1356 0.8823 2.0675
C 0.5271 -0.0308 0.5295
O 0.1979 0.7861 -2.5395

Structure: O/N=C/c1c(/C(=C\NO)C(F)(F)F)ncc2cnnnc12